**Fish cut from calcium oxide, Ca21O21, heated, 1.5 ps at each temperature, computed**

| temperature (K) | bonds left from before heating | pieces | outcome |
| --- | --- | --- | --- |
| 300 | 100% | 1 | holds its shape |
| 700 | 100% | 1 | holds its shape |
| 1100 | 100% | 1 | holds its shape |
| 1600 | 95% | 1 | holds its shape |
| 2200 | 83% | 1 | rearranges |


**Rocket cut from copper, Cu48**

Root-mean-square spreads of the atoms along three axes (Å): as cut 5.6 × 2.3 × 1.8, relaxed 4.1 × 1.7 × 1.6

Energy released: 17.4 eV, error not measured

As cut (Å):
Cu -3.62 -5.41 -1.78
Cu -1.79 -5.40 0.01
Cu -1.77 -3.61 -1.78
Cu -1.81 -1.78 0.01
Cu -1.79 -1.79 3.62
Cu -1.77 -1.81 7.14
Cu -1.82 -1.76 10.78
Cu -1.77 -0.05 1.78
Cu -1.79 -0.00 5.38
Cu -1.76 -0.03 9.01
Cu -1.83 -0.00 12.54
Cu -1.80 1.79 0.00
Cu -1.76 3.60 -1.83
Cu -0.03 -3.60 0.06
Cu -0.00 -1.80 1.76
Cu -0.03 -1.79 5.38
Cu -0.00 -1.81 8.96
Cu -0.01 -1.79 12.57
Cu 0.03 -1.78 16.16
Cu 0.02 -0.00 0.01
Cu -0.01 -0.00 3.61
Cu 0.01 0.03 7.19
Cu 0.01 -0.03 10.78
Cu 0.01 0.00 14.37
Cu -0.00 1.79 -1.75
Cu -0.00 1.78 1.79
Cu 0.02 1.79 5.35
Cu -0.03 1.78 8.99
Cu -0.04 1.80 12.56
Cu 1.82 -1.81 0.01
Cu 1.79 -1.80 3.59
Cu 1.81 -1.81 7.18
Cu 1.82 -1.80 10.78
Cu 1.83 -1.80 14.34
Cu 1.80 -0.00 1.80
Cu 1.81 -0.00 5.40
Cu 1.77 0.02 9.00
Cu 1.80 0.00 12.58
Cu 1.78 0.02 16.15
Cu 1.79 1.81 3.58
Cu 1.77 1.78 7.22
Cu 1.84 1.84 10.79
Cu 3.59 -1.79 -1.77
Cu 3.59 0.03 -0.01
Cu 5.37 -1.80 0.01
Cu 5.38 -0.03 -1.79
Cu 7.22 -1.76 -1.78
Cu 7.19 -0.01 -3.57

Relaxed (Å):
Cu -1.86 -2.56 -0.02
Cu -1.53 -3.41 2.22
Cu -0.56 -0.59 -0.44
Cu -1.16 -1.11 1.84
Cu -1.55 -1.80 4.19
Cu -1.83 -2.22 6.59
Cu -2.16 -2.69 9.04
Cu -1.68 0.61 3.46
Cu -1.85 0.09 5.80
Cu -1.93 -0.43 8.21
Cu -1.76 -0.86 10.65
Cu -1.38 1.19 1.03
Cu -0.09 3.29 1.01
Cu 0.52 -2.65 0.55
Cu 0.53 -2.64 3.07
Cu 0.30 -2.77 5.51
Cu 0.07 -2.71 8.02
Cu -0.16 -2.67 10.47
Cu -0.56 -1.56 12.66
Cu 1.24 -0.56 1.60
Cu 0.62 -0.42 4.10
Cu 0.34 -0.59 6.65
Cu 0.30 -0.51 9.19
Cu 0.27 0.38 11.47
Cu 0.86 1.36 0.05
Cu 0.38 1.59 2.61
Cu -0.15 1.70 5.08
Cu -0.64 1.52 7.49
Cu -1.24 1.36 9.80
Cu 2.68 -2.55 2.05
Cu 2.49 -2.43 4.50
Cu 2.23 -2.32 6.95
Cu 2.08 -2.21 9.40
Cu 1.63 -1.74 11.74
Cu 3.09 -0.43 3.22
Cu 2.65 -0.30 5.66
Cu 2.47 -0.15 8.10
Cu 2.51 0.10 10.50
Cu 2.15 0.23 12.94
Cu 2.17 1.62 4.24
Cu 1.66 1.68 6.72
Cu 1.16 1.72 9.19
Cu 1.78 -0.74 -0.88
Cu 2.67 1.49 1.74
Cu 3.64 -0.65 0.80
Cu 3.21 1.20 -0.68
Cu 2.92 -2.73 -0.34
Cu 4.07 -0.94 -1.58